## Bonds broken and formed, computed (gas phase, 298.15 K, bond dissociation enthalpies in kcal/mol, ±0.5 kcal/mol)

CC#CC1C(=O)NC1C(C)=O + hydrogen bromide, Br → CC(=O)Br + CC#CC1CNC1=O; broken C-C in CC#CC1C(=O)NC1C(C)=O 82.6, Br-H in hydrogen bromide, Br 87.2; formed C-Br in CC(=O)Br 69.3, C-H in CC#CC1CNC1=O 98.7; ΔH 169.8 - 168.0 = 1.8 kcal/mol